# Tautomeric equilibria, computed (gas phase, 298.15 K, machine-learned potential, ±3 kJ/mol)

tautomer A                   tautomer B                   ΔH (A to B) (kJ/mol)  ΔG (A to B) (kJ/mol)
O=c1nc(Cc2ccccc2)cc[nH]1     Oc1nccc(Cc2ccccc2)n1         -9                    -7
O=C1NC=CC(=Cc2ccccc2)N1      Oc1nccc(Cc2ccccc2)n1         -1                    1
OC1=NC(=Cc2ccccc2)C=CN1      Oc1nccc(Cc2ccccc2)n1         -59                   -57
O=c1nccc(Cc2ccccc2)[nH]1     Oc1nccc(Cc2ccccc2)n1         -11                   -9
CC(C)(C)CN=C(O)OCS(C)(=O)=O  CC(C)(C)CNC(=O)OCS(C)(=O)=O  -85                   -84